Heats of reaction (calculated, isolated molecules, 298.15 K, from a machine-learned potential, ±2 kJ/mol)

reaction: reaction enthalpy (kJ/mol); Gibbs energy of reaction (kJ/mol)
CCC1CNC1=O + ClCl (chlorine) ⇌ CC(Cl)C1CNC1=O + Cl (hydrogen chloride): -134; -131
CCC1CNC1=O + C (methane) ⇌ CC (ethane) + CC1CNC1=O: 12; 8
CCC1CNC1=O + ClCl (chlorine) ⇌ CCC1(Cl)CNC1=O + Cl (hydrogen chloride): -123; -119